# Heats of reaction, computed (gas phase, 298.15 K, machine-learned potential, ±0.5 kcal/mol)

| reaction | reaction enthalpy (kcal/mol) | ΔG (kcal/mol) |
| --- | --- | --- |
| CC(CC1CC1)OC(=O)Cc1ccco1 + ClCl = CC(Cl)(CC1CC1)OC(=O)Cc1ccco1 + Cl | -28.6 | -27.0 |
| C=C(C)C(C)=[N+]=[N-] + O = C=C(C)C(C)O + N#N | -53.2 | -52.4 |
| CC(=O)C(C)Cl + CN = CN=C(C)C(C)Cl + O | -2.0 | -0.8 |